Calculated geometry and vibrations of C#C/C=C(\c1ccc(F)cc1)C1CC1, C13H11F (isolated molecules, Å, at the energy minimum)

Frequencies (harmonic, cm-1): 7, 51, 69, 114, 133, 163, 204, 256, 304, 335, 381, 420, 428, 466, 503, 529, 555, 620, 630, 647, 651, 699, 740, 791, 825, 832, 840, 854, 864, 895, 942, 959, 977, 1016, 1034, 1053, 1056, 1086, 1113, 1131, 1140, 1181, 1202, 1215, 1252, 1269, 1310, 1329, 1362, 1420, 1438, 1473, 1516, 1553, 1631, 1655, 1662, 2152, 3146, 3148, 3154, 3175, 3196, 3206, 3218, 3220, 3234, 3246, 3460
Zero-point energy: 123.4 kcal/mol
Entropy at 298.15 K (vibrations below 60 cm^-1 counted as 60): 466.9 J/(mol K)
Rotational constants (GHz): 0.999, 0.472, 0.349

25
C#C/C=C(\c1ccc(F)cc1)C1CC1 C13H11F
C 0.2246 -3.6580 1.0171
C 0.7278 -2.5674 0.8826
C 1.3932 -1.3166 0.7473
C 0.8943 -0.2104 0.1599
C -0.4742 -0.1283 -0.3975
C -1.5691 -0.6594 0.2891
C -2.8556 -0.5605 -0.2252
C -3.0352 0.0725 -1.4407
F -4.2758 0.1687 -1.9467
C -1.9811 0.6192 -2.1487
C -0.7035 0.5233 -1.6129
C 1.7319 1.0166 0.0426
C 2.7374 1.3831 1.0917
C 1.4646 2.1765 0.9635
H -0.2351 -4.6088 1.1252
H 2.4047 -1.2807 1.1303
H -1.4148 -1.1454 1.2406
H -3.7081 -0.9595 0.3038
H -2.1645 1.1095 -3.0928
H 0.1245 0.9527 -2.1587
H 1.9952 1.2906 -0.9712
H 2.8301 0.7380 1.9519
H 3.6580 1.8423 0.7665
H 0.7136 2.0274 1.7251
H 1.5171 3.1746 0.5572